A relaxed molecule: calculated positions (Å); atoms in the order of the SMILES, hydrogens last

## O=C1N[C@H](C2CC2)[C@H]1c1ccc([N+](=O)[O-])cc1

Bonds of each atom but hydrogen, with their lengths:
O1: C2 1.204
C2: O1 1.204, N3 1.363, C8 1.542
N3: C2 1.363, C4 1.469, H18 1.006
C4: N3 1.469, C5 1.493, C8 1.560, H19 1.093
C5: C4 1.493, C6 1.503, C7 1.502, H20 1.082
C6: C5 1.503, C7 1.502, H21 1.080, H22 1.079
C7: C5 1.502, C6 1.502, H23 1.080, H24 1.079
C8: C2 1.542, C4 1.560, C9 1.500, H25 1.091
C9: C8 1.500, C10 1.396, C17 1.395
C10: C9 1.396, C11 1.387, H26 1.083
C11: C10 1.387, C12 1.386, H27 1.079
C12: C11 1.386, N13 1.468, C16 1.385
N13: C12 1.468, O14 1.222, O15 1.222
O14: N13 1.222
O15: N13 1.222
C16: C12 1.385, C17 1.388, H28 1.079
C17: C9 1.395, C16 1.388, H29 1.082

Angles: O1–C2–N3 133°, O1–C2–C8 135°, N3–C2–C8 91°, C2–N3–C4 96°, N3–C4–C5 115°, N3–C4–C8 87°, C5–C4–C8 118°, C4–C5–C6 119°, C4–C5–C7 119°, C6–C5–C7 60°, C5–C6–C7 60°, C5–C7–C6 60°, C2–C8–C4 86°, C2–C8–C9 118°, C4–C8–C9 119°, C8–C9–C10 120°, C8–C9–C17 121°, C10–C9–C17 119°, C9–C10–C11 121°, C10–C11–C12 118°, C11–C12–N13 119°, C11–C12–C16 122°, N13–C12–C16 119°, C12–N13–O14 118°, C12–N13–O15 118°, O14–N13–O15 125°, C12–C16–C17 119°, C9–C17–C16 120°

C4 [C@H]: H19, C5, C8 anticlockwise seen from N3

atom x y z
O1 -0.876 0.209 -3.411
C2 -0.092 -0.075 -2.543
N3 1.268 -0.030 -2.464
C4 1.356 -0.450 -1.059
C5 2.175 -1.672 -0.806
C6 3.650 -1.518 -0.561
C7 2.736 -1.899 0.569
C8 -0.195 -0.611 -1.101
C9 -1.023 0.174 -0.128
C10 -0.695 0.167 1.229
C11 -1.456 0.874 2.148
C12 -2.552 1.585 1.685
N13 -3.368 2.331 2.651
O14 -4.347 2.927 2.226
O15 -3.021 2.309 3.823
C16 -2.906 1.611 0.346
C17 -2.133 0.899 -0.561
H18 1.960 0.302 -3.115
H19 1.669 0.365 -0.401
H20 1.865 -2.547 -1.362
H21 4.052 -0.516 -0.557
H22 4.310 -2.274 -0.958
H23 2.539 -1.148 1.320
H24 2.776 -2.912 0.937
H25 -0.483 -1.663 -1.096
H26 0.161 -0.401 1.572
H27 -1.218 0.880 3.200
H28 -3.768 2.180 0.033
H29 -2.385 0.906 -1.613